## Calculated reaction enthalpies from bond strengths (isolated molecules, 298.15 K, bond dissociation enthalpies in kJ/mol, ±2 kJ/mol)

O=C1CCC(F)O1 + CCl -> CC1CC(F)OC1=O + Cl: ΔH -39.7 kJ/mol
  broken: C-H in O=C1CCC(F)O1 401.1, C-Cl in CCl 349.7
  formed: C-C in CC1CC(F)OC1=O 359.4, H-Cl in Cl 431.1

O=C1OC(CO)CC1F + Cl -> O=C1OC(C(O)Cl)CC1F + [H][H]: ΔH 49.6 kJ/mol
  broken: C-H in O=C1OC(CO)CC1F 403.5, Cl-H in Cl 431.1
  formed: C-Cl in O=C1OC(C(O)Cl)CC1F 349.6, H-H in [H][H] 435.4

O=C1OC(CO)CC1O + F -> O=C1OC(F)CC1O + CO: ΔH 45.0 kJ/mol
  broken: C-C in O=C1OC(CO)CC1O 368.4, F-H in F 570.3
  formed: C-F in O=C1OC(F)CC1O 492.1, C-H in CO 401.6